Computed effects of one substituent (gas phase, 298.15 K, from a machine-learned potential, ±0.6 kcal/mol)

Bond dissociation enthalpy:

substituent	molecule	product	bond dissociation enthalpy (kcal/mol)
formyl	CC(C)c1cccc(S(=O)(=O)NCC=O)c1	CC(C)c1cccc(S([NH])(=O)=O)c1 + [CH2]C=O	84.8
trifluoromethyl	CC(C)c1cccc(S(=O)(=O)NCC(F)(F)F)c1	CC(C)c1cccc(S([NH])(=O)=O)c1 + [CH2]C(F)(F)F	91.5
H	CNS(=O)(=O)c1cccc(C(C)C)c1	[CH3] + CC(C)c1cccc(S([NH])(=O)=O)c1	90.9
ethyl	CCCNS(=O)(=O)c1cccc(C(C)C)c1	[CH2]CC + CC(C)c1cccc(S([NH])(=O)=O)c1	92.3
cyclopropyl	CC(C)c1cccc(S(=O)(=O)NCC2CC2)c1	CC(C)c1cccc(S([NH])(=O)=O)c1 + [CH2]C1CC1	90.2
hydroxymethyl	CC(C)c1cccc(S(=O)(=O)NCCO)c1	CC(C)c1cccc(S([NH])(=O)=O)c1 + [CH2]CO	93.7
carbamoyl	CC(C)c1cccc(S(=O)(=O)NCC(N)=O)c1	CC(C)c1cccc(S([NH])(=O)=O)c1 + [CH2]C(N)=O	89.4
nitro	CC(C)c1cccc(S(=O)(=O)NC[N+](=O)[O-])c1	CC(C)c1cccc(S([NH])(=O)=O)c1 + [CH2][N+](=O)[O-]	93.6
hydroxy	CC(C)c1cccc(S(=O)(=O)NCO)c1	CC(C)c1cccc(S([NH])(=O)=O)c1 + [CH2]O	94.4
acetoxy	CC(=O)OCNS(=O)(=O)c1cccc(C(C)C)c1	[CH2]OC(C)=O + CC(C)c1cccc(S([NH])(=O)=O)c1	97.5
methylsulfonyl	CC(C)c1cccc(S(=O)(=O)NCS(C)(=O)=O)c1	CC(C)c1cccc(S([NH])(=O)=O)c1 + [CH2]S(C)(=O)=O	93.8
vinyl	C=CCNS(=O)(=O)c1cccc(C(C)C)c1	[CH2]C=C + CC(C)c1cccc(S([NH])(=O)=O)c1	77.1
bromo	CC(C)c1cccc(S(=O)(=O)NCBr)c1	CC(C)c1cccc(S([NH])(=O)=O)c1 + [CH2]Br	89.4
acetyl	CC(=O)CNS(=O)(=O)c1cccc(C(C)C)c1	[CH2]C(C)=O + CC(C)c1cccc(S([NH])(=O)=O)c1	87.5
methylthio	CSCNS(=O)(=O)c1cccc(C(C)C)c1	[CH2]SC + CC(C)c1cccc(S([NH])(=O)=O)c1	84.8
dimethylamino	CC(C)c1cccc(S(=O)(=O)NCN(C)C)c1	CC(C)c1cccc(S([NH])(=O)=O)c1 + [CH2]N(C)C	86.3
chloro	CC(C)c1cccc(S(=O)(=O)NCCl)c1	CC(C)c1cccc(S([NH])(=O)=O)c1 + [CH2]Cl	91.3
cyano	CC(C)c1cccc(S(=O)(=O)NCC#N)c1	CC(C)c1cccc(S([NH])(=O)=O)c1 + [CH2]C#N	81.4
carboxy	CC(C)c1cccc(S(=O)(=O)NCC(=O)O)c1	CC(C)c1cccc(S([NH])(=O)=O)c1 + [CH2]C(=O)O	87.8
ethynyl	C#CCNS(=O)(=O)c1cccc(C(C)C)c1	C#C[CH2] + CC(C)c1cccc(S([NH])(=O)=O)c1	78.8
fluoro	CC(C)c1cccc(S(=O)(=O)NCF)c1	CC(C)c1cccc(S([NH])(=O)=O)c1 + [CH2]F	97.6
amino	CC(C)c1cccc(S(=O)(=O)NCN)c1	CC(C)c1cccc(S([NH])(=O)=O)c1 + [CH2]N	87.0
tert-butyl	CC(C)c1cccc(S(=O)(=O)NCC(C)(C)C)c1	CC(C)c1cccc(S([NH])(=O)=O)c1 + [CH2]C(C)(C)C	93.5
methoxy	COCNS(=O)(=O)c1cccc(C(C)C)c1	[CH2]OC + CC(C)c1cccc(S([NH])(=O)=O)c1	91.6
mercapto	CC(C)c1cccc(S(=O)(=O)NCS)c1	CC(C)c1cccc(S([NH])(=O)=O)c1 + [CH2]S	84.7
aminomethyl	CC(C)c1cccc(S(=O)(=O)NCCN)c1	CC(C)c1cccc(S([NH])(=O)=O)c1 + [CH2]CN	94.7
methyl	CCNS(=O)(=O)c1cccc(C(C)C)c1	[CH2]C + CC(C)c1cccc(S([NH])(=O)=O)c1	91.8
acetamido	CC(=O)NCNS(=O)(=O)c1cccc(C(C)C)c1	[CH2]NC(C)=O + CC(C)c1cccc(S([NH])(=O)=O)c1	91.2
isopropyl	CC(C)CNS(=O)(=O)c1cccc(C(C)C)c1	[CH2]C(C)C + CC(C)c1cccc(S([NH])(=O)=O)c1	92.6
methoxycarbonyl	COC(=O)CNS(=O)(=O)c1cccc(C(C)C)c1	[CH2]C(=O)OC + CC(C)c1cccc(S([NH])(=O)=O)c1	88.7

Deprotonation enthalpy:

substituent	molecule	product	deprotonation enthalpy (kcal/mol)
4-nitrophenyl	O=[N+]([O-])c1ccc(CC(Cl)[N+](=O)[O-])cc1	O=[N+]([O-])c1ccc(C[C-](Cl)[N+](=O)[O-])cc1	336.4
methyl	CCC(Cl)[N+](=O)[O-]	CC[C-](Cl)[N+](=O)[O-]	348.8
chloro	O=[N+]([O-])C(Cl)CCl	O=[N+]([O-])[C-](Cl)CCl	336.7
H	CC(Cl)[N+](=O)[O-]	C[C-](Cl)[N+](=O)[O-]	349.1
chloromethyl	O=[N+]([O-])C(Cl)CCCl	O=[N+]([O-])[C-](Cl)CCCl	340.7
methylthio	CSCC(Cl)[N+](=O)[O-]	CSC[C-](Cl)[N+](=O)[O-]	341.5